Calculated conformers of CC(C)(C)C/C=N\CC(F)(F)F (gas phase, atoms numbered as in the SMILES, hydrogens last, ±0.004 eV)

| conformer | shape | ΔE (eV) |
| --- | --- | --- |
| 1 | C1-C2-C5-C6 -176°; C2-C5-C6-N7 -106°; C6-N7-C8-C9 148°; N7-C8-C9-F10 -60° | 0.000 |
| 2 | C1-C2-C5-C6 57°; C2-C5-C6-N7 109°; C6-N7-C8-C9 -177°; N7-C8-C9-F10 61° | 0.001 |
| 3 | C1-C2-C5-C6 175°; C2-C5-C6-N7 105°; C6-N7-C8-C9 101°; N7-C8-C9-F10 -63° | 0.020 |
| 4 | C1-C2-C5-C6 56°; C2-C5-C6-N7 -142°; C6-N7-C8-C9 102°; N7-C8-C9-F10 177° | 0.041 |